Proton affinities (calculated, gas phase, 298.15 K, machine-learned potential, ±0.02 eV)

**C=CC=CC(=O)SC**

ion formed: atom, proton affinity (eV)
C=CC=CC(=[OH+])SC: O, 8.925
C=CC=CC(=O)[SH+]C: S, 8.382

**OCNc1cccc(F)c1**

OC[NH2+]c1cccc(F)c1: N, 9.142